Computed enthalpies of isomers of C12H16O3 (gas phase, 298.15 K, ±3 kJ/mol)

isomer: enthalpy above the lowest of these (kJ/mol)
CCCOC(=O)OCCc1ccccc1: 28
Cc1ccc([C@@H](CO)CCC(=O)O)cc1: 0
Cc1ccc(C[C@@H](CO)CC(=O)O)cc1: 1
CC(=O)OC[C@@H](CO)c1ccc(C)cc1: 28